# Reaction enthalpies from bond strengths, computed (isolated molecules, 298.15 K, bond dissociation enthalpies in kJ/mol, machine-learned potential, ±2 kJ/mol)

OCCc1cc[nH]c1 + hydrogen bromide, Br → OCCBr + pyrrole, c1cc[nH]c1
Broken: C-C in OCCc1cc[nH]c1 461.8, Br-H in hydrogen bromide, Br 364.7
Formed: C-Br in OCCBr 302.7, C-H in pyrrole, c1cc[nH]c1 499.3
ΔH = 826.5 - 802.0 = 24.5 kJ/mol